Computed reaction enthalpies from bond strengths (isolated molecules, 298.15 K, bond dissociation enthalpies in kcal/mol, from a machine-learned potential, ±0.6 kcal/mol):

NC(=O)c1cnc(CO)cn1 + bromine, BrBr → OCBr + NC(=O)c1cnc(Br)cn1: ΔH -2.1 kcal/mol
  broken: C-C in NC(=O)c1cnc(CO)cn1 97.7, Br-Br in bromine, BrBr 46.0
  formed: C-Br in OCBr 68.7, C-Br in NC(=O)c1cnc(Br)cn1 77.1